## Bonds broken and formed, computed (isolated molecules, 298.15 K, bond dissociation enthalpies in kJ/mol, from a machine-learned potential, ±2 kJ/mol)

CSc1cc(C(F)(F)F)n[nH]1 + F -> CSc1cc(F)n[nH]1 + FC(F)F: ΔH 58 kJ/mol
  broken: C-C in CSc1cc(C(F)(F)F)n[nH]1 470, F-H in F 570
  formed: C-F in CSc1cc(F)n[nH]1 536, C-H in FC(F)F 446

CC(=O)NCSCC=O + BrBr -> O=CBr + CC(=O)NCSCBr: ΔH -34 kJ/mol
  broken: C-C in CC(=O)NCSCC=O 322, Br-Br in BrBr 192
  formed: C-Br in O=CBr 283, C-Br in CC(=O)NCSCBr 265